Computed acidities (gas phase, 298.15 K, ±0.5 kcal/mol)

C#CC=CNC(C=C)c1ccc(F)cc1:

| ion formed | atom | deprotonation enthalpy (kcal/mol) |
| --- | --- | --- |
| C#CC=C[N-]C(C=C)c1ccc(F)cc1 | N | 351.1 |
| [C-]#CC=CNC(C=C)c1ccc(F)cc1 | C | 368.4 |

CNNc1cccc(OCF)c1:

| ion formed | atom | deprotonation enthalpy (kcal/mol) |
| --- | --- | --- |
| CN[N-]c1cccc(OCF)c1 | N | 357.3 |
| C[N-]Nc1cccc(OCF)c1 | N | 375.1 |

CCCS(=O)(=O)NCBr:

| ion formed | atom | deprotonation enthalpy (kcal/mol) |
| --- | --- | --- |
| CC[CH-]S(=O)(=O)NCBr | C | 362.6 |

O=C1OCCC1C1CCC1:

| ion formed | atom | deprotonation enthalpy (kcal/mol) |
| --- | --- | --- |
| O=C1OCC[C-]1C1CCC1 | C | 366.0 |

CC(C)c1cc(Br)[nH]n1:

| ion formed | atom | deprotonation enthalpy (kcal/mol) |
| --- | --- | --- |
| CC(C)c1cc(Br)[n-]n1 | N | 342.7 |

CC1CCC(=O)CC1:

| ion formed | atom | deprotonation enthalpy (kcal/mol) |
| --- | --- | --- |
| CC1C[CH-]C(=O)CC1 | C | 368.6 |

C=CC(C=O)c1ccc(C)cc1:

| ion formed | atom | deprotonation enthalpy (kcal/mol) |
| --- | --- | --- |
| C=C[C-](C=O)c1ccc(C)cc1 | C | 340.8 |

CC(C1CSCO1)C1Cc2c(ccc3n[nH]cc23)CO1:

| ion formed | atom | deprotonation enthalpy (kcal/mol) |
| --- | --- | --- |
| CC(C1CSCO1)C1Cc2c(ccc3n[n-]cc23)CO1 | N | 339.4 |